A distorted molecule, calculated positions (Å) and forces (kJ/mol/Å, ±0.9). Atoms in the order of the SMILES, hydrogens last

COC(=O)C/C(O)=C/C(C)(C)C

Energy above the relaxed shape: 359.6 kJ/mol

{"atoms": ["C", "O", "C", "O", "C", "C", "O", "C", "C", "C", "C", "C", "H", "H", "H", "H", "H", "H", "H", "H", "H", "H", "H", "H", "H", "H", "H", "H"],
 "positions": [[-2.736, 2.489, 3.204], [-1.437, 2.338, 2.576], [-1.558, 1.909, 1.416], [-2.575, 1.57, 0.839], [-0.185, 1.831, 0.571], [-0.256, 0.632, -0.255], [-1.154, 0.409, -1.15], [0.875, -0.211, -0.138], [1.197, -1.431, -0.917], [1.179, -1.077, -2.535], [0.166, -2.458, -0.781], [2.65, -1.89, -0.658], [-2.251, 2.776, 4.298], [-3.08, 1.634, 3.449], [-3.378, 3.156, 2.724], [-0.018, 2.769, -0.056], [0.632, 2.022, 1.425], [-2.017, 0.986, -0.785], [1.702, 0.077, 0.413], [0.117, -0.655, -2.872], [1.874, -0.275, -2.701], [1.337, -2.002, -3.207], [0.142, -2.774, 0.196], [0.425, -3.363, -1.486], [-0.855, -2.029, -1.03], [3.381, -1.169, -0.941], [2.807, -2.734, -1.379], [2.636, -2.262, 0.279]],
 "forces": [[547.8, 468.4, 399.0], [-70.6, 107.7, 243.1], [240.3, -90.7, -613.6], [-83.9, 8.1, 46.2], [-54.8, 330.5, 316.3], [680.6, -294.3, 172.9], [-529.8, 228.3, -8.1], [-285.1, 91.3, -130.6], [78.8, 155.7, -413.4], [-250.9, -35.0, 11.4], [-112.4, -162.4, -269.8], [-196.8, -85.4, -367.2], [-195.4, 36.8, -242.5], [-275.1, -580.3, 63.4], [-65.8, 98.1, -55.1], [-87.5, -88.0, 57.4], [-124.0, -142.1, -210.9], [254.0, -206.6, -116.3], [96.9, 108.0, 151.2], [207.8, -86.5, 88.6], [54.4, 12.0, -40.2], [16.9, 134.9, 120.1], [-26.0, -112.4, 228.5], [-72.9, 149.4, 130.3], [120.9, -64.8, 10.2], [41.6, 74.7, 42.7], [2.1, 40.5, 71.8], [88.7, -95.9, 314.4]]}